Calculated enthalpies of isomers (gas phase, 298.15 K)

C4H9FOSi (±0.17 kcal/mol):

| isomer | ΔH relative to the lowest isomer listed (kcal/mol) |
| --- | --- |
| F[C@@H](C[SiH3])[C@H]1CO1 | 0.0 |
| F[C@@H](C[SiH3])[C@@H]1CO1 | 0.3 |

C10H13N (±0.5 kcal/mol):

| isomer | ΔH relative to the lowest isomer listed (kcal/mol) |
| --- | --- |
| CC/C=C/c1ccc(N)cc1 | 0.0 |
| c1cc2c([nH]1)[C@@H]1CCC[C@@H]1C2 | 0.1 |
| C=Cc1cnccc1C(C)C | 7.4 |
| C=Cc1ccc(C2CCC2)[nH]1 | 25.4 |
| C#C[C@]1(C)CC[C@@H](C#N)CC1 | 28.0 |
| C#C[C@H]1C=C[C@@H](N(C)C)C=C1 | 69.7 |

C15H26FN5OS (±0.3 kcal/mol):

| isomer | ΔH relative to the lowest isomer listed (kcal/mol) |
| --- | --- |
| CC[C@@H]1NC[C@@H]2CCC[C@@H](CN(C)c3nncs3)[C@]2(NO)[C@@H]1F | 0.0 |
| CC[C@@H]1NC[C@@H]2CCC[C@H](CN(C)c3nncs3)[C@]2(NO)[C@@H]1F | 1.2 |
| CC[C@@H]1NC[C@@H]2CCC[C@@H](CN(C)c3nncs3)[C@]2(NO)[C@H]1F | 4.2 |
| CC[C@@H]1NC[C@@H]2CCC[C@H](CN(C)c3nncs3)[C@@]2(NO)[C@H]1F | 5.2 |

C8H13BO4 (±0.6 kcal/mol):

| isomer | ΔH relative to the lowest isomer listed (kcal/mol) |
| --- | --- |
| O=C(O)C[C@@H]1C=CCC[C@@H]1B(O)O | 0.0 |
| O=C(CB(O)O)C(=O)CC1CCC1 | 26.6 |
| C=C[C@@H](OC(=O)CB(O)O)C1CC1 | 28.5 |
| C=CCCC(=O)O[C@@H](C=C)B(O)O | 29.2 |
| O=C(/C=C/C1CCC1)OCB(O)O | 31.9 |
| C#CCCC(=O)O[C@@H](C)CB(O)O | 34.1 |
| C=C[C@@H](OC(=O)CC1CC1)B(O)O | 36.8 |